## Proton affinities of CCc1nc(F)cs1 (computed, isolated molecules, 298.15 K, from a machine-learned potential, ±1.9 kJ/mol)

ion formed: atom | proton affinity (kJ/mol)
CCc1[nH+]c(F)cs1: N | 887.6